Bond dissociation enthalpy by substituent (calculated, isolated molecules, 298.15 K, ±0.5 kcal/mol)

substituent: molecule; product; bond dissociation enthalpy (kcal/mol)
- amino: Nc1ccc2nc(O)[nH]c2c1; Nc1ccc2c(c1)[N]C(O)=N2 + [H]; 86.2
- vinyl: C=Cc1ccc2nc(O)[nH]c2c1; C=Cc1ccc2c(c1)[N]C(O)=N2 + [H]; 91.8
- tert-butyl: CC(C)(C)c1ccc2nc(O)[nH]c2c1; CC(C)(C)c1ccc2c(c1)[N]C(O)=N2 + [H]; 92.6
- isopropyl: CC(C)c1ccc2nc(O)[nH]c2c1; CC(C)c1ccc2c(c1)[N]C(O)=N2 + [H]; 92.7
- phenyl: Oc1nc2ccc(-c3ccccc3)cc2[nH]1; OC1=Nc2ccc(-c3ccccc3)cc2[N]1 + [H]; 92.8
- ethynyl: C#Cc1ccc2nc(O)[nH]c2c1; C#Cc1ccc2c(c1)[N]C(O)=N2 + [H]; 93.7
- hydroxymethyl: OCc1ccc2nc(O)[nH]c2c1; OCc1ccc2c(c1)[N]C(O)=N2 + [H]; 93.9
- cyano: N#Cc1ccc2nc(O)[nH]c2c1; N#Cc1ccc2c(c1)[N]C(O)=N2 + [H]; 96.8

- acetyl: CC(=O)c1ccc(C2CC2)cc1; CC(=O)c1[c]cc(C2CC2)cc1 + [H]; 111.7
- acetamido: CC(=O)Nc1ccc(C2CC2)cc1; CC(=O)Nc1[c]cc(C2CC2)cc1 + [H]; 112.8
- hydroxy: Oc1ccc(C2CC2)cc1; Oc1[c]cc(C2CC2)cc1 + [H]; 113.1
- methoxycarbonyl: COC(=O)c1ccc(C2CC2)cc1; COC(=O)c1[c]cc(C2CC2)cc1 + [H]; 113.5
- carboxy: O=C(O)c1ccc(C2CC2)cc1; O=C(O)c1[c]cc(C2CC2)cc1 + [H]; 113.7
- acetoxy: CC(=O)Oc1ccc(C2CC2)cc1; CC(=O)Oc1[c]cc(C2CC2)cc1 + [H]; 113.7
- chloro: Clc1ccc(C2CC2)cc1; Clc1[c]cc(C2CC2)cc1 + [H]; 114.2
- methylsulfonyl: CS(=O)(=O)c1ccc(C2CC2)cc1; CS(=O)(=O)c1[c]cc(C2CC2)cc1 + [H]; 114.2

- amino: CC(C)c1ccc(N)[nH]1; CC(C)C1=CC=C(N)[N]1 + [H]; 76.4
- 4-methoxyphenyl: COc1ccc(-c2ccc(C(C)C)[nH]2)cc1; COc1ccc(C2=CC=C(C(C)C)[N]2)cc1 + [H]; 83.7
- methylthio: CSc1ccc(C(C)C)[nH]1; CSC1=CC=C(C(C)C)[N]1 + [H]; 84.9
- benzyl: CC(C)c1ccc(Cc2ccccc2)[nH]1; CC(C)C1=CC=C(Cc2ccccc2)[N]1 + [H]; 89.2
- aminomethyl: CC(C)c1ccc(CN)[nH]1; CC(C)C1=CC=C(CN)[N]1 + [H]; 90.4
- H: CC(C)c1ccc[nH]1; CC(C)C1=CC=C[N]1 + [H]; 91.4
- carbamoyl: CC(C)c1ccc(C(N)=O)[nH]1; CC(C)C1=CC=C(C(N)=O)[N]1 + [H]; 92.0
- silyl: CC(C)c1ccc([SiH3])[nH]1; CC(C)C1=CC=C([SiH3])[N]1 + [H]; 93.8